Calculated bonds broken and formed (gas phase, 298.15 K, bond dissociation enthalpies in kJ/mol, ±2 kJ/mol)

CSC1CC(N(C)C)CO1 + C -> CSC1CC(C)CO1 + CNC: ΔH 2.5 kJ/mol
  broken: C-N in CSC1CC(N(C)C)CO1 325.2, C-H in C 438.0
  formed: C-C in CSC1CC(C)CO1 368.1, N-H in CNC 392.6